Effects of one substituent (calculated, gas phase, 298.15 K, ±0.6 kcal/mol):

Bond dissociation enthalpy:

substituent: molecule, product, bond dissociation enthalpy (kcal/mol)
dimethylamino: CN(C)c1cocc1Br, CN(C)c1[c]occ1Br + [H], 118.0
tert-butyl: CC(C)(C)c1cocc1Br, CC(C)(C)c1[c]occ1Br + [H], 119.3
vinyl: C=Cc1cocc1Br, C=Cc1[c]occ1Br + [H], 119.7
acetyl: CC(=O)c1cocc1Br, CC(=O)c1[c]occ1Br + [H], 119.7
ethyl: CCc1cocc1Br, CCc1[c]occ1Br + [H], 119.7
isopropyl: CC(C)c1cocc1Br, CC(C)c1[c]occ1Br + [H], 119.8
cyclopropyl: Brc1cocc1C1CC1, Brc1co[c]c1C1CC1 + [H], 119.8
aminomethyl: NCc1cocc1Br, NCc1[c]occ1Br + [H], 119.9
methyl: Cc1cocc1Br, Cc1[c]occ1Br + [H], 119.9
H: Brc1ccoc1, Brc1c[c]oc1 + [H], 119.9
phenyl: Brc1cocc1-c1ccccc1, Brc1co[c]c1-c1ccccc1 + [H], 120.0
hydroxymethyl: OCc1cocc1Br, OCc1[c]occ1Br + [H], 120.2
benzyl: Brc1cocc1Cc1ccccc1, Brc1co[c]c1Cc1ccccc1 + [H], 120.3
formyl: O=Cc1cocc1Br, O=Cc1[c]occ1Br + [H], 120.5
methylthio: CSc1cocc1Br, CSc1[c]occ1Br + [H], 120.6
methoxycarbonyl: COC(=O)c1cocc1Br, COC(=O)c1[c]occ1Br + [H], 120.7
methoxy: COc1cocc1Br, COc1[c]occ1Br + [H], 120.7
ethynyl: C#Cc1cocc1Br, C#Cc1[c]occ1Br + [H], 120.7
amino: Nc1cocc1Br, Nc1[c]occ1Br + [H], 120.8
carboxy: O=C(O)c1cocc1Br, O=C(O)c1[c]occ1Br + [H], 120.8
acetoxy: CC(=O)Oc1cocc1Br, CC(=O)Oc1[c]occ1Br + [H], 121.2
cyano: N#Cc1cocc1Br, N#Cc1[c]occ1Br + [H], 121.3
trifluoromethyl: FC(F)(F)c1cocc1Br, FC(F)(F)c1[c]occ1Br + [H], 121.4
bromo: Brc1cocc1Br, Brc1[c]occ1Br + [H], 121.5
chloro: Clc1cocc1Br, Clc1[c]occ1Br + [H], 121.6
carbamoyl: NC(=O)c1cocc1Br, NC(=O)c1[c]occ1Br + [H], 121.7
hydroxy: Oc1cocc1Br, Oc1[c]occ1Br + [H], 121.8
acetamido: CC(=O)Nc1cocc1Br, CC(=O)Nc1[c]occ1Br + [H], 121.9
fluoro: Fc1cocc1Br, Fc1[c]occ1Br + [H], 121.9
methylsulfonyl: CS(=O)(=O)c1cocc1Br, CS(=O)(=O)c1[c]occ1Br + [H], 122.2
nitro: O=[N+]([O-])c1cocc1Br, O=[N+]([O-])c1[c]occ1Br + [H], 122.3

Deprotonation enthalpy:

substituent: molecule, product, deprotonation enthalpy (kcal/mol)
carboxy: O=C(O)CC(=O)Nc1cccc(CO)c1, O=C(O)CC(=O)[N-]c1cccc(CO)c1, 327.8
nitro: O=C(C[N+](=O)[O-])Nc1cccc(CO)c1, O=C(C[N+](=O)[O-])[N-]c1cccc(CO)c1, 332.3
methylsulfonyl: CS(=O)(=O)CC(=O)Nc1cccc(CO)c1, CS(=O)(=O)CC(=O)[N-]c1cccc(CO)c1, 334.2
cyano: N#CCC(=O)Nc1cccc(CO)c1, N#CCC(=O)[N-]c1cccc(CO)c1, 334.9
carbamoyl: NC(=O)CC(=O)Nc1cccc(CO)c1, NC(=O)CC(=O)[N-]c1cccc(CO)c1, 335.6
hydroxy: O=C(CO)Nc1cccc(CO)c1, O=C(CO)[N-]c1cccc(CO)c1, 336.6
trifluoromethyl: O=C(CC(F)(F)F)Nc1cccc(CO)c1, O=C(CC(F)(F)F)[N-]c1cccc(CO)c1, 336.9
acetamido: CC(=O)NCC(=O)Nc1cccc(CO)c1, CC(=O)NCC(=O)[N-]c1cccc(CO)c1, 336.9
hydroxymethyl: O=C(CCO)Nc1cccc(CO)c1, O=C(CCO)[N-]c1cccc(CO)c1, 338.0
formyl: O=CCC(=O)Nc1cccc(CO)c1, O=CCC(=O)[N-]c1cccc(CO)c1, 338.3
mercapto: O=C(CS)Nc1cccc(CO)c1, O=C(CS)[N-]c1cccc(CO)c1, 339.0
bromo: O=C(CBr)Nc1cccc(CO)c1, O=C(CBr)[N-]c1cccc(CO)c1, 339.8
acetyl: CC(=O)CC(=O)Nc1cccc(CO)c1, CC(=O)CC(=O)[N-]c1cccc(CO)c1, 339.8
acetoxy: CC(=O)OCC(=O)Nc1cccc(CO)c1, CC(=O)OCC(=O)[N-]c1cccc(CO)c1, 340.0
chloro: O=C(CCl)Nc1cccc(CO)c1, O=C(CCl)[N-]c1cccc(CO)c1, 341.1
methoxycarbonyl: COC(=O)CC(=O)Nc1cccc(CO)c1, COC(=O)CC(=O)[N-]c1cccc(CO)c1, 342.1
fluoro: O=C(CF)Nc1cccc(CO)c1, O=C(CF)[N-]c1cccc(CO)c1, 342.5
methylthio: CSCC(=O)Nc1cccc(CO)c1, CSCC(=O)[N-]c1cccc(CO)c1, 343.1
phenyl: O=C(Cc1ccccc1)Nc1cccc(CO)c1, O=C(Cc1ccccc1)[N-]c1cccc(CO)c1, 343.2
ethynyl: C#CCC(=O)Nc1cccc(CO)c1, C#CCC(=O)[N-]c1cccc(CO)c1, 343.5
vinyl: C=CCC(=O)Nc1cccc(CO)c1, C=CCC(=O)[N-]c1cccc(CO)c1, 343.7
tert-butyl: CC(C)(C)CC(=O)Nc1cccc(CO)c1, CC(C)(C)CC(=O)[N-]c1cccc(CO)c1, 343.8
amino: NCC(=O)Nc1cccc(CO)c1, NCC(=O)[N-]c1cccc(CO)c1, 344.1
isopropyl: CC(C)CC(=O)Nc1cccc(CO)c1, CC(C)CC(=O)[N-]c1cccc(CO)c1, 344.2
aminomethyl: NCCC(=O)Nc1cccc(CO)c1, NCCC(=O)[N-]c1cccc(CO)c1, 344.3
ethyl: CCCC(=O)Nc1cccc(CO)c1, CCCC(=O)[N-]c1cccc(CO)c1, 344.6
methoxy: COCC(=O)Nc1cccc(CO)c1, COCC(=O)[N-]c1cccc(CO)c1, 345.1
methyl: CCC(=O)Nc1cccc(CO)c1, CCC(=O)[N-]c1cccc(CO)c1, 345.2
cyclopropyl: O=C(CC1CC1)Nc1cccc(CO)c1, O=C(CC1CC1)[N-]c1cccc(CO)c1, 345.2
H: CC(=O)Nc1cccc(CO)c1, CC(=O)[N-]c1cccc(CO)c1, 345.3
dimethylamino: CN(C)CC(=O)Nc1cccc(CO)c1, CN(C)CC(=O)[N-]c1cccc(CO)c1, 347.3